# Calculated deprotonation enthalpies (gas phase, 298.15 K, from a machine-learned potential, ±2 kJ/mol)

## CS(=O)(=O)C=CN=[N+]=[N-]

ion formed,atom,deprotonation enthalpy (kJ/mol)
[CH2-]S(=O)(=O)C=CN=[N+]=[N-],C,1504

## CS(=O)C=CN=[N+]=[N-]

ion formed,atom,deprotonation enthalpy (kJ/mol)
[CH2-]S(=O)C=CN=[N+]=[N-],C,1535